**Calculated effects of one substituent (gas phase, 298.15 K, ±0.02 eV)**

Bond dissociation enthalpy:

substituent: molecule; product; bond dissociation enthalpy (eV)
- methyl: CCNc1cccc(NC(C)=O)c1; CCNc1cc[c]c(NC(C)=O)c1 + [H]; 4.948
- acetamido: CC(=O)NCNc1cccc(NC(C)=O)c1; CC(=O)NCNc1cc[c]c(NC(C)=O)c1 + [H]; 4.963
- hydroxy: CC(=O)Nc1cccc(NCO)c1; CC(=O)Nc1[c]ccc(NCO)c1 + [H]; 4.952
- ethynyl: C#CCNc1cccc(NC(C)=O)c1; C#CCNc1cc[c]c(NC(C)=O)c1 + [H]; 4.944
- bromo: CC(=O)Nc1cccc(NCBr)c1; CC(=O)Nc1[c]ccc(NCBr)c1 + [H]; 4.944
- formyl: CC(=O)Nc1cccc(NCC=O)c1; CC(=O)Nc1[c]ccc(NCC=O)c1 + [H]; 4.953
- fluoro: CC(=O)Nc1cccc(NCF)c1; CC(=O)Nc1[c]ccc(NCF)c1 + [H]; 4.943
- methylsulfonyl: CC(=O)Nc1cccc(NCS(C)(=O)=O)c1; CC(=O)Nc1[c]ccc(NCS(C)(=O)=O)c1 + [H]; 4.881
- aminomethyl: CC(=O)Nc1cccc(NCCN)c1; CC(=O)Nc1[c]ccc(NCCN)c1 + [H]; 4.943
- tert-butyl: CC(=O)Nc1cccc(NCC(C)(C)C)c1; CC(=O)Nc1[c]ccc(NCC(C)(C)C)c1 + [H]; 4.952
- methoxycarbonyl: COC(=O)CNc1cccc(NC(C)=O)c1; COC(=O)CNc1cc[c]c(NC(C)=O)c1 + [H]; 4.951
- chloro: CC(=O)Nc1cccc(NCCl)c1; CC(=O)Nc1[c]ccc(NCCl)c1 + [H]; 4.944
- vinyl: C=CCNc1cccc(NC(C)=O)c1; C=CCNc1cc[c]c(NC(C)=O)c1 + [H]; 4.948
- acetoxy: CC(=O)Nc1cccc(NCOC(C)=O)c1; CC(=O)Nc1[c]ccc(NCOC(C)=O)c1 + [H]; 4.947
- methylthio: CSCNc1cccc(NC(C)=O)c1; CSCNc1cc[c]c(NC(C)=O)c1 + [H]; 4.949
- H: CNc1cccc(NC(C)=O)c1; CNc1cc[c]c(NC(C)=O)c1 + [H]; 4.948
- phenyl: CC(=O)Nc1cccc(NCc2ccccc2)c1; CC(=O)Nc1[c]ccc(NCc2ccccc2)c1 + [H]; 4.947
- carbamoyl: CC(=O)Nc1cccc(NCC(N)=O)c1; CC(=O)Nc1[c]ccc(NCC(N)=O)c1 + [H]; 4.947
- trifluoromethyl: CC(=O)Nc1cccc(NCC(F)(F)F)c1; CC(=O)Nc1[c]ccc(NCC(F)(F)F)c1 + [H]; 4.952
- nitro: CC(=O)Nc1cccc(NC[N+](=O)[O-])c1; CC(=O)Nc1[c]ccc(NC[N+](=O)[O-])c1 + [H]; 4.948
- ethyl: CCCNc1cccc(NC(C)=O)c1; CCCNc1cc[c]c(NC(C)=O)c1 + [H]; 4.946
- acetyl: CC(=O)CNc1cccc(NC(C)=O)c1; CC(=O)CNc1cc[c]c(NC(C)=O)c1 + [H]; 4.951
- isopropyl: CC(=O)Nc1cccc(NCC(C)C)c1; CC(=O)Nc1[c]ccc(NCC(C)C)c1 + [H]; 4.950
- mercapto: CC(=O)Nc1cccc(NCS)c1; CC(=O)Nc1[c]ccc(NCS)c1 + [H]; 4.934
- methoxy: COCNc1cccc(NC(C)=O)c1; COCNc1cc[c]c(NC(C)=O)c1 + [H]; 4.914
- cyano: CC(=O)Nc1cccc(NCC#N)c1; CC(=O)Nc1[c]ccc(NCC#N)c1 + [H]; 4.952
- cyclopropyl: CC(=O)Nc1cccc(NCC2CC2)c1; CC(=O)Nc1[c]ccc(NCC2CC2)c1 + [H]; 4.945
- amino: CC(=O)Nc1cccc(NCN)c1; CC(=O)Nc1[c]ccc(NCN)c1 + [H]; 4.948
- carboxy: CC(=O)Nc1cccc(NCC(=O)O)c1; CC(=O)Nc1[c]ccc(NCC(=O)O)c1 + [H]; 4.953
- dimethylamino: CC(=O)Nc1cccc(NCN(C)C)c1; CC(=O)Nc1[c]ccc(NCN(C)C)c1 + [H]; 4.944

Hydrolysis of the C(=O)-O bond with O:

substituent: molecule; product; reaction enthalpy (eV)
- bromo: CC(C)COC(=O)CBr; CC(C)CO + O=C(O)CBr; 0.270
- vinyl: C=CCC(=O)OCC(C)C; C=CCC(=O)O + CC(C)CO; 0.208
- isopropyl: CC(C)COC(=O)CC(C)C; CC(C)CC(=O)O + CC(C)CO; 0.208
- trifluoromethyl: CC(C)COC(=O)CC(F)(F)F; CC(C)CO + O=C(O)CC(F)(F)F; 0.237
- cyclopropyl: CC(C)COC(=O)CC1CC1; CC(C)CO + O=C(O)CC1CC1; 0.204
- phenyl: CC(C)COC(=O)Cc1ccccc1; CC(C)CO + O=C(O)Cc1ccccc1; 0.263
- fluoro: CC(C)COC(=O)CF; CC(C)CO + O=C(O)CF; 0.223
- formyl: CC(C)COC(=O)CC=O; CC(C)CO + O=CCC(=O)O; 0.235
- nitrooxy: CC(C)COC(=O)CO[N+](=O)[O-]; CC(C)CO + O=C(O)CO[N+](=O)[O-]; 0.253
- aminomethyl: CC(C)COC(=O)CCN; CC(C)CO + NCCC(=O)O; 0.208
- phosphonooxy: CC(C)COC(=O)COP(=O)(O)O; CC(C)CO + O=C(O)COP(=O)(O)O; 0.259
- nitro: CC(C)COC(=O)C[N+](=O)[O-]; CC(C)CO + O=C(O)C[N+](=O)[O-]; 0.275
- dimethylamino: CC(C)COC(=O)CN(C)C; CC(C)CO + CN(C)CC(=O)O; 0.161
- methyl: CCC(=O)OCC(C)C; CC(C)CO + CCC(=O)O; 0.199
- carboxy: CC(C)COC(=O)CC(=O)O; CC(C)CO + O=C(O)CC(=O)O; 0.255
- benzyl: CC(C)COC(=O)CCc1ccccc1; CC(C)CO + O=C(O)CCc1ccccc1; 0.276
- ethynyl: C#CCC(=O)OCC(C)C; C#CCC(=O)O + CC(C)CO; 0.225
- hydroxymethyl: CC(C)COC(=O)CCO; CC(C)CO + O=C(O)CCO; 0.218
- peroxycarboxy: CC(C)COC(=O)CC(=O)OO; CC(C)CO + O=C(O)CC(=O)OO; 0.260
- dimethoxyphosphoryl: COP(=O)(CC(=O)OCC(C)C)OC; CC(C)CO + COP(=O)(CC(=O)O)OC; 0.219
- tert-butyl: CC(C)COC(=O)CC(C)(C)C; CC(C)(C)CC(=O)O + CC(C)CO; 0.227
- azido: CC(C)COC(=O)CN=[N+]=[N-]; CC(C)CO + [N-]=[N+]=NCC(=O)O; 0.232
- mercapto: CC(C)COC(=O)CS; CC(C)CO + O=C(O)CS; 0.236
- acetyl: CC(=O)CC(=O)OCC(C)C; CC(=O)CC(=O)O + CC(C)CO; 0.211
- dimethylphosphino: CC(C)COC(=O)CP(C)C; CC(C)CO + CP(C)CC(=O)O; 0.226
- amino: CC(C)COC(=O)CN; CC(C)CO + NCC(=O)O; 0.207
- H: CC(=O)OCC(C)C; CC(=O)O + CC(C)CO; 0.198
- carboxymethyl: CC(C)COC(=O)CCC(=O)O; CC(C)CO + O=C(O)CCC(=O)O; 0.232
- carbamoyl: CC(C)COC(=O)CC(N)=O; CC(C)CO + NC(=O)CC(=O)O; 0.235
- methylperoxy: COOCC(=O)OCC(C)C; CC(C)CO + COOCC(=O)O; 0.221
- chloro: CC(C)COC(=O)CCl; CC(C)CO + O=C(O)CCl; 0.230
- ethyl: CCCC(=O)OCC(C)C; CC(C)CO + CCCC(=O)O; 0.201
- methoxy: COCC(=O)OCC(C)C; CC(C)CO + COCC(=O)O; 0.215
- methylthio: CSCC(=O)OCC(C)C; CC(C)CO + CSCC(=O)O; 0.251
- methylsulfonyl: CC(C)COC(=O)CS(C)(=O)=O; CC(C)CO + CS(=O)(=O)CC(=O)O; 0.300
- cyano: CC(C)COC(=O)CC#N; CC(C)CO + N#CCC(=O)O; 0.263
- acetamido: CC(=O)NCC(=O)OCC(C)C; CC(=O)NCC(=O)O + CC(C)CO; 0.230
- 2-thienyl: CC(C)COC(=O)Cc1cccs1; CC(C)CO + O=C(O)Cc1cccs1; 0.260
- hydroxy: CC(C)COC(=O)CO; CC(C)CO + O=C(O)CO; 0.225